Relaxed molecules, computed positions (Å). Atoms in no particular order

atom x y z
C1 0.851 2.821 -0.228
C2 -1.645 -0.299 0.279
H3 2.484 0.765 -0.754
C4 -2.569 -1.065 0.980
C5 0.520 -0.058 -1.038
C6 -1.241 -3.041 0.541
H7 0.295 1.368 1.281
C8 1.636 0.488 -0.128
C9 1.175 1.659 0.709
C10 -2.346 -2.423 1.099
C11 -0.090 1.099 -1.779
C12 0.061 2.377 -1.424
H13 0.998 -0.721 -1.762
N14 2.159 -0.638 0.717
H15 -0.402 3.148 -2.028
H16 -1.818 0.762 0.163
C17 -0.329 -2.259 -0.157
C18 -0.513 -0.881 -0.293
H19 -3.450 -0.625 1.424
F20 -3.236 -3.171 1.770
H21 1.947 1.941 1.424
O22 1.915 -0.639 1.910
H23 -1.105 -4.106 0.654
H24 0.296 3.588 0.315
O25 2.781 -1.511 0.125
H26 -0.695 0.848 -2.641
H27 1.775 3.301 -0.563
H28 0.543 -2.726 -0.595

Bonds of each atom but hydrogen, with their lengths:
C1: C9 1.527, C12 1.501, H24 1.091, H27 1.094
C2: C4 1.390, H16 1.081, C18 1.395
C4: C2 1.390, C10 1.381, H19 1.080
C5: C8 1.540, C11 1.503, H13 1.092, C18 1.516
C6: C10 1.384, C17 1.389, H23 1.080
C8: H3 1.090, C5 1.540, C9 1.511, N14 1.502
C9: C1 1.527, H7 1.089, C8 1.511, H21 1.089
C10: C4 1.381, C6 1.384, F20 1.342
C11: C5 1.503, C12 1.335, H26 1.083
C12: C1 1.501, C11 1.335, H15 1.083
N14: C8 1.502, O22 1.218, O25 1.225
C17: C6 1.389, C18 1.397, H28 1.082
C18: C2 1.395, C5 1.516, C17 1.397
F20: C10 1.342
O22: N14 1.218
O25: N14 1.225

Double bonds: C11=C12, N14=O22
Aromatic bonds: C2:C4, C2:C18, C4:C10, C6:C10, C6:C17, C17:C18

SMILES: O=[N+]([O-])[C@@H]1CCC=C[C@@H]1c1ccc(F)cc1

Atoms in the order of the SMILES: O22, N14, O25, C8, C9, C1, C12, C11, C5, C18, C2, C4, C10, F20, C6, C17


atom x y z
O1 0.152 -0.143 1.935
H2 -1.815 -0.657 0.115
O3 -0.454 0.979 1.157
O4 -1.391 -0.929 -0.704
C5 0.335 0.607 -0.008
H6 -1.175 0.993 -1.457
H7 0.862 -1.485 0.482
C8 -0.575 0.143 -1.116
H9 2.059 -0.274 1.064
H10 0.963 1.438 -0.330
H11 0.023 -0.210 -1.957
C12 1.016 -0.462 0.819

Bonds of each atom but hydrogen, with their lengths:
O1: O3 1.494, C12 1.447
O3: O1 1.494, C5 1.455
O4: H2 0.962, C8 1.409
C5: O3 1.455, C8 1.507, H10 1.090, C12 1.513
C8: O4 1.409, C5 1.507, H6 1.095, H11 1.091
C12: O1 1.447, C5 1.513, H7 1.088, H9 1.088

SMILES: OC[C@@H]1COO1

Atoms in the order of the SMILES: O4, C8, C5, C12, O1, O3


atom x y z
C1 -4.165 -1.079 2.923
H2 4.060 1.639 0.470
H3 5.374 -0.162 -2.616
C4 2.845 0.890 -1.792
H5 -1.456 -0.134 -0.879
C6 -0.487 0.019 -0.422
H7 2.556 0.930 -2.836
N8 4.159 1.228 -1.569
C9 -0.405 -0.125 1.016
H10 2.193 0.503 0.180
H11 -1.207 -0.497 2.886
H12 -4.393 -2.428 -0.044
H13 -2.971 -3.130 0.732
H14 -5.216 -1.280 2.716
H15 6.000 1.494 -2.508
C16 -3.968 0.745 0.497
C17 4.669 1.067 -0.228
H18 -2.782 -2.113 -0.691
H19 -3.917 1.623 1.142
Si20 -3.219 -0.745 1.345
H21 0.331 0.413 -2.302
H22 -5.019 0.563 0.262
H23 5.687 1.448 -0.189
C24 0.545 0.332 -1.242
H25 4.651 1.131 -3.588
C26 5.097 0.898 -2.623
H27 -3.455 0.989 -0.434
C28 -3.354 -2.240 0.229
H29 -4.116 -0.223 3.598
H30 -3.756 -1.942 3.451
C31 1.917 0.572 -0.862
H32 4.671 0.017 0.092
H33 0.573 0.028 1.461
C34 -1.443 -0.429 1.827

Bonds of each atom but hydrogen, with their lengths:
C1: H14 1.090, Si20 1.870, H29 1.091, H30 1.091
C4: H7 1.084, N8 1.375, C31 1.352
C6: H5 1.082, C9 1.448, C24 1.355
N8: C4 1.375, C17 1.444, C26 1.449
C9: C6 1.448, H33 1.085, C34 1.352
C16: H19 1.091, Si20 1.871, H22 1.092, H27 1.091
C17: H2 1.089, N8 1.444, H23 1.088, H32 1.098
Si20: C1 1.870, C16 1.871, C28 1.870, C34 1.867
C24: C6 1.355, H21 1.084, C31 1.444
C26: H3 1.096, N8 1.449, H15 1.088, H25 1.088
C28: H12 1.091, H13 1.092, H18 1.091, Si20 1.870
C31: C4 1.352, H10 1.080, C24 1.444
C34: C9 1.352, H11 1.087, Si20 1.867

Double bonds: C4=C31, C6=C24, C9=C34

SMILES: CN(C)/C=C/C=C\C=C/[Si](C)(C)C

Atoms in the order of the SMILES: C17, N8, C26, C4, C31, C24, C6, C9, C34, Si20, C1, C28, C16


atom x y z
H1 -3.790 1.787 -1.484
H2 -1.207 0.488 1.624
C3 0.820 -0.371 0.160
C4 -1.393 0.612 0.561
O5 3.532 -2.398 -0.733
H6 -0.567 0.308 -1.368
B7 -2.735 1.251 0.098
O8 -3.615 1.638 1.069
O9 -2.956 1.387 -1.243
N10 1.725 -0.751 -0.652
H11 -4.429 2.032 0.753
H12 4.489 -1.085 1.037
O13 3.651 -0.660 0.849
B14 2.985 -1.285 -0.161
C15 -0.440 0.210 -0.296
H16 2.993 -2.713 -1.460
H17 0.935 -0.453 1.248

Bonds of each atom but hydrogen, with their lengths:
C3: N10 1.274, C15 1.461, H17 1.097
C4: H2 1.086, B7 1.557, C15 1.343
O5: B14 1.366, H16 0.958
B7: C4 1.557, O8 1.366, O9 1.366
O8: B7 1.366, H11 0.958
O9: H1 0.956, B7 1.366
N10: C3 1.274, B14 1.454
O13: H12 0.958, B14 1.362
B14: O5 1.366, N10 1.454, O13 1.362
C15: C3 1.461, C4 1.343, H6 1.084

Double bonds: C3=N10, C4=C15

SMILES: OB(O)/C=C/C=N/B(O)O

Atoms in the order of the SMILES: O8, B7, O9, C4, C15, C3, N10, B14, O13, O5